Conformers, calculated (isolated molecules, atoms numbered as in the SMILES, hydrogens last, ±0.4 kJ/mol)

**O/N=C(/CS[C@H]1CCC[C@@]23NCC[C@H]2CCC[C@H]13)c1nncs1**

{"conformer": "1", "shape": "H24-O1-N2-C3 178°; N2-C3-C4-S5 99°; C3-C4-S5-C6 -70°; C4-S5-C6-C7 156°; N2-C3-C19-N20 171°", "relative_energy_kj_per_mol": 0.00}
{"conformer": "2", "shape": "H24-O1-N2-C3 -180°; N2-C3-C4-S5 -92°; C3-C4-S5-C6 -153°; C4-S5-C6-C7 -54°; N2-C3-C19-N20 -169°", "relative_energy_kj_per_mol": 4.72}
{"conformer": "3", "shape": "H24-O1-N2-C3 -179°; N2-C3-C4-S5 -113°; C3-C4-S5-C6 99°; C4-S5-C6-C7 -67°; N2-C3-C19-N20 -170°", "relative_energy_kj_per_mol": 8.31}
{"conformer": "4", "shape": "H24-O1-N2-C3 179°; N2-C3-C4-S5 -111°; C3-C4-S5-C6 70°; C4-S5-C6-C7 -79°; N2-C3-C19-N20 -167°", "relative_energy_kj_per_mol": 8.86}

**O/N=C(/CS[C@H]1CCC[C@@]23NCC[C@H]2CCC[C@@H]13)c1nncs1**

{"conformer": "1", "shape": "H24-O1-N2-C3 180°; N2-C3-C4-S5 106°; C3-C4-S5-C6 107°; C4-S5-C6-C7 109°; N2-C3-C19-N20 172°; S5 on C6 equatorial; N11 on C10 axial; C14 on C10 equatorial; C17 on C18 axial; C9 on C10 axial; N11 on C10 equatorial; C13 on C14 equatorial; C6 on C18 equatorial", "relative_energy_kj_per_mol": 0.00}
{"conformer": "2", "shape": "H24-O1-N2-C3 174°; N2-C3-C4-S5 -108°; C3-C4-S5-C6 59°; C4-S5-C6-C7 143°; N2-C3-C19-N20 -167°; S5 on C6 equatorial; N11 on C10 axial; C14 on C10 equatorial; C17 on C18 axial; C9 on C10 axial; N11 on C10 equatorial; C13 on C14 equatorial; C6 on C18 equatorial", "relative_energy_kj_per_mol": 2.82}
{"conformer": "3", "shape": "H24-O1-N2-C3 -179°; N2-C3-C4-S5 -101°; C3-C4-S5-C6 69°; C4-S5-C6-C7 74°; N2-C3-C19-N20 -171°; S5 on C6 equatorial; N11 on C10 axial; C14 on C10 equatorial; C17 on C18 axial; C9 on C10 axial; N11 on C10 equatorial; C13 on C14 equatorial; C6 on C18 equatorial", "relative_energy_kj_per_mol": 3.72}
{"conformer": "4", "shape": "H24-O1-N2-C3 -180°; N2-C3-C4-S5 109°; C3-C4-S5-C6 -89°; C4-S5-C6-C7 82°; N2-C3-C19-N20 171°; S5 on C6 equatorial; N11 on C10 axial; C14 on C10 equatorial; C17 on C18 axial; C9 on C10 axial; N11 on C10 equatorial; C13 on C14 equatorial; C6 on C18 equatorial", "relative_energy_kj_per_mol": 9.52}
{"conformer": "5", "shape": "H24-O1-N2-C3 -178°; N2-C3-C4-S5 124°; C3-C4-S5-C6 -54°; C4-S5-C6-C7 177°; N2-C3-C19-N20 -67°; S5 on C6 equatorial; N11 on C10 axial; C14 on C10 equatorial; C17 on C18 axial; C9 on C10 axial; N11 on C10 equatorial; C13 on C14 equatorial; C6 on C18 equatorial", "relative_energy_kj_per_mol": 23.22}

**O/N=C(/Cl)[C@H]1CC[C@H](Nc2nnn[nH]2)S1**

{"conformer": "1", "shape": "H16-O1-N2-C3 -179°; N2-C3-C5-C6 143°; C7-C8-N9-C10 84°; C8-N9-C10-N11 -14°", "relative_energy_kj_per_mol": 0.00}
{"conformer": "2", "shape": "H16-O1-N2-C3 -179°; N2-C3-C5-C6 142°; C7-C8-N9-C10 177°; C8-N9-C10-N11 -133°", "relative_energy_kj_per_mol": 0.36}
{"conformer": "3", "shape": "H16-O1-N2-C3 180°; N2-C3-C5-C6 128°; C7-C8-N9-C10 -48°; C8-N9-C10-N11 136°", "relative_energy_kj_per_mol": 1.85}
{"conformer": "4", "shape": "H16-O1-N2-C3 179°; N2-C3-C5-C6 125°; C7-C8-N9-C10 177°; C8-N9-C10-N11 168°", "relative_energy_kj_per_mol": 4.33}

**O/N=C(/Cl)[C@H]1CC[C@@H](Nc2nnn[nH]2)S1**

{"conformer": "1", "shape": "H16-O1-N2-C3 179°; N2-C3-C5-C6 123°; C7-C8-N9-C10 -86°; C8-N9-C10-N11 12°", "relative_energy_kj_per_mol": 0.00}
{"conformer": "2", "shape": "H16-O1-N2-C3 179°; N2-C3-C5-C6 120°; C7-C8-N9-C10 176°; C8-N9-C10-N11 128°", "relative_energy_kj_per_mol": 1.87}

**O/N=C(\Cl)[C@H]1CC[C@H](Nc2nnn[nH]2)S1**

{"conformer": "1", "shape": "H16-O1-N2-C3 -180°; N2-C3-C5-C6 130°; C7-C8-N9-C10 84°; C8-N9-C10-N11 -13°", "relative_energy_kj_per_mol": 0.00}
{"conformer": "2", "shape": "H16-O1-N2-C3 -180°; N2-C3-C5-C6 130°; C7-C8-N9-C10 178°; C8-N9-C10-N11 -136°", "relative_energy_kj_per_mol": 0.44}
{"conformer": "3", "shape": "H16-O1-N2-C3 -180°; N2-C3-C5-C6 124°; C7-C8-N9-C10 -47°; C8-N9-C10-N11 134°", "relative_energy_kj_per_mol": 1.18}
{"conformer": "4", "shape": "H16-O1-N2-C3 -180°; N2-C3-C5-C6 125°; C7-C8-N9-C10 -49°; C8-N9-C10-N11 135°", "relative_energy_kj_per_mol": 1.22}
{"conformer": "5", "shape": "H16-O1-N2-C3 -180°; N2-C3-C5-C6 129°; C7-C8-N9-C10 -56°; C8-N9-C10-N11 116°", "relative_energy_kj_per_mol": 2.62}

**O/N=C(/Cl)c1ccoc1**

{"conformer": "1", "shape": "H10-O1-N2-C3 -180°; N2-C3-C5-C6 179°", "relative_energy_kj_per_mol": 0.00}
{"conformer": "2", "shape": "H10-O1-N2-C3 180°; N2-C3-C5-C6 0°", "relative_energy_kj_per_mol": 2.55}

13
O/N=C(/Cl)c1ccoc1 conformer 1, 0.00 kJ/mol
O -0.3006 -2.4746 0.5546
N -0.4327 -2.2360 -0.8167
C -0.2844 -0.9943 -1.0846
Cl -0.4358 -0.6248 -2.7664
C -0.0101 0.1254 -0.2007
C 0.1520 1.4976 -0.6030
C 0.3959 2.1926 0.5280
O 0.3994 1.3644 1.6092
C 0.1528 0.1169 1.1577
H -0.4328 -3.4243 0.6003
H 0.0908 1.8877 -1.6021
H 0.5824 3.2301 0.7309
H 0.1232 -0.6607 1.8928

13
O/N=C(/Cl)c1ccoc1 conformer 2, 2.55 kJ/mol
O -0.5909 -2.0672 -1.2029
N -1.7343 -1.5049 -0.6271
C -1.4677 -0.4297 0.0100
Cl -2.8595 0.2979 0.7388
C -0.2059 0.2610 0.2098
C 1.1168 -0.0699 -0.2597
C 1.9260 0.9070 0.2043
O 1.2201 1.8228 0.9263
C -0.0643 1.4182 0.9201
H -0.9542 -2.8465 -1.6296
H 1.4014 -0.9146 -0.8542
H 2.9799 1.0917 0.1165
H -0.7674 2.0342 1.4478